# Calculated heats of reaction (gas phase, 298.15 K, ±0.6 kcal/mol)

reaction                                                     type                                        ΔH (kcal/mol)  Gibbs energy of reaction (kcal/mol)
CC(CCC#N)[N+](=O)[O-] + ClCl ⇌ N#CCCC(CCl)[N+](=O)[O-] + Cl  chlorination of a saturated carbon          -25.0          -24.5
CC(CCC#N)[N+](=O)[O-] + O ⇌ CC(CCC(N)=O)[N+](=O)[O-]         addition of water to the C≡N bond           -19.5          -7.8
CC(CCC#N)[N+](=O)[O-] + 3 [H][H] ⇌ CC(N)CCC#N + 2 O          reduction of the nitro group with hydrogen  -104.0         -100.8
CC(CCC#N)[N+](=O)[O-] + C ⇌ CC + N#CCCC[N+](=O)[O-]          exchange of groups with methane             6.7            5.7